Heats of reaction, computed (gas phase, 298.15 K, machine-learned potential, ±0.04 eV):

reaction,type,heat of reaction (eV)
CC(=O)c1ccc2ccc(CO)cc2n1 + ClCl (chlorine) -> CC(=O)c1nc2cc(CO)ccc2cc1Cl + Cl (hydrogen chloride),chlorination of the aromatic ring,-0.991
CC(=O)c1ccc2ccc(CO)cc2n1 + ClCl (chlorine) -> O=C(CCl)c1ccc2ccc(CO)cc2n1 + Cl (hydrogen chloride),chlorination of a saturated carbon,-1.057
CC(=O)c1ccc2ccc(CO)nc2c1 + CN (methylamine) -> CN=C(C)c1ccc2ccc(CO)nc2c1 + O (water),imine formation with methylamine,-0.020
CC(=O)c1ccc2ccc(CO)nc2c1 + CO (methanol) -> COC(C)(O)c1ccc2ccc(CO)nc2c1,addition of methanol to the carbonyl group,-0.317
CC(=O)c1ccc2ccc(Cl)cc2n1 + [H][H] (hydrogen) -> CC(O)c1ccc2ccc(Cl)cc2n1,hydrogenation of the C=O bond,-0.646
CC(=O)c1ccc2ccc(Cl)cc2n1 + CN (methylamine) -> CN=C(C)c1ccc2ccc(Cl)cc2n1 + O (water),imine formation with methylamine,-0.083
CC(=O)c1ccc2ccc(Cl)nc2c1 + CO (methanol) -> COC(C)(O)c1ccc2ccc(Cl)nc2c1,addition of methanol to the carbonyl group,-0.317
CC(=O)c1ccc2ccc(Cl)nc2c1 + ClCl (chlorine) -> CC(=O)c1ccc2ccc(Cl)nc2c1Cl + Cl (hydrogen chloride),chlorination of the aromatic ring,-0.982
CC(=O)c1ccc2ccc(N)nc2c1 + O[N+](=O)[O-] (nitric acid) -> CC(=O)c1ccc2c([N+](=O)[O-])cc(N)nc2c1 + O (water),nitration of the aromatic ring with nitric acid,-1.072
CC(=O)c1ccc2ccc(N)nc2c1 + ClCl (chlorine) -> CC(=O)c1cc2nc(N)ccc2cc1Cl + Cl (hydrogen chloride),chlorination of the aromatic ring,-1.041
CC(=O)c1ccc2ccc(O)cc2n1 + C#N (hydrogen cyanide) -> CC(O)(C#N)c1ccc2ccc(O)cc2n1,addition of hydrogen cyanide to the carbonyl group,-0.463
CC(=O)c1ccc2ccc(O)cc2n1 + O[N+](=O)[O-] (nitric acid) -> CC(=O)c1nc2cc(O)ccc2cc1[N+](=O)[O-] + O (water),nitration of the aromatic ring with nitric acid,-0.964